Computed conformers (gas phase, atoms numbered as in the SMILES, hydrogens last, ±0.1 kcal/mol):

**C/N=C(\C[SiH3])c1ccc(C(F)(F)F)cc1**

conformer: shape, relative energy (kcal/mol)
1: N2-C3-C4-Si5 -91°; N2-C3-C6-C7 171°; C8-C9-C10-F11 -141°, 0.00
2: N2-C3-C4-Si5 -92°; N2-C3-C6-C7 175°; C8-C9-C10-F11 -89°, 0.06

**COC(=O)OCCCOc1c(C)ncnc1S**

1: C1-O2-C3-O4 -1°; O2-C3-O5-C6 179°; C3-O5-C6-C7 -82°; O5-C6-C7-C8 -57°; C6-C7-C8-O9 -61°, 0.00
2: C1-O2-C3-O4 0°; O2-C3-O5-C6 180°; C3-O5-C6-C7 -80°; O5-C6-C7-C8 -180°; C6-C7-C8-O9 63°, 0.93
3: C1-O2-C3-O4 0°; O2-C3-O5-C6 -179°; C3-O5-C6-C7 81°; O5-C6-C7-C8 -179°; C6-C7-C8-O9 -61°, 1.21
4: C1-O2-C3-O4 0°; O2-C3-O5-C6 180°; C3-O5-C6-C7 -180°; O5-C6-C7-C8 -64°; C6-C7-C8-O9 179°, 1.41
5: C1-O2-C3-O4 0°; O2-C3-O5-C6 -179°; C3-O5-C6-C7 -179°; O5-C6-C7-C8 178°; C6-C7-C8-O9 62°, 1.55